Reaction energies, calculated (isolated molecules, 298.15 K, machine-learned potential, ±0.03 eV):

| reaction | type | reaction enthalpy (eV) | ΔG (eV) |
| --- | --- | --- | --- |
| CN(C)C1CC(C(F)(F)F)C(=O)O1 + chlorine, ClCl → CN(C)C1(Cl)CC(C(F)(F)F)C(=O)O1 + hydrogen chloride, Cl | chlorination of a saturated carbon | -1.448 | -1.423 |